Acidities (computed, gas phase, 298.15 K, ±2 kJ/mol)

N#CCc1cccc(C=COc2ccccc2)c1

ion formed: atom, deprotonation enthalpy (kJ/mol)
N#C[CH-]c1cccc(C=COc2ccccc2)c1: C, 1458.6

N#Cc1cccc(C=CCC(=O)O)c1

N#Cc1cccc(C=CCC(=O)[O-])c1: O, 1393.2
N#Cc1cccc(C=C[CH-]C(=O)O)c1: C, 1402.2

NC(=O)C=Cc1ccccc1

[NH-]C(=O)C=Cc1ccccc1: N, 1484.9

NC(=O)c1cccc(C=CCCO)c1

NC(=O)c1cccc(C=CCC[O-])c1: O, 1459.1
[NH-]C(=O)c1cccc(C=CCCO)c1: N, 1468.9

NC=Cc1cccc(N)c1

[NH-]C=Cc1cccc(N)c1: N, 1504.6
[NH-]c1cccc(C=CN)c1: N, 1531.7

NC=Cc1ccccc1

[NH-]C=Cc1ccccc1: N, 1500.4

NCC=Cc1cccc(-c2ccccc2)c1

[NH-]CC=Cc1cccc(-c2ccccc2)c1: N, 1614.8

NCC=Cc1cccc(C(=O)O)c1

NCC=Cc1cccc(C(=O)[O-])c1: O, 1415.4
[NH-]CC=Cc1cccc(C(=O)O)c1: N, 1605.3